**Bond dissociation enthalpies, calculated (gas phase, 298.15 K, ±2 kJ/mol)**

**C#CCC(=O)C(O)c1ccc(F)cc1**

| bond | radicals formed | bond dissociation enthalpy (kJ/mol) |
| --- | --- | --- |
| C-H | [C]#CCC(=O)C(O)c1ccc(F)cc1 + [H] | 560.2 |
| C-F | C#CCC(=O)C(O)c1cc[c]cc1 + [F] | 529.7 |
| C-C | [C]#C + [CH2]C(=O)C(O)c1ccc(F)cc1 | 493.7 |
| C-H | C#CCC(=O)C(O)c1c[c]c(F)cc1 + [H] | 481.9 |
| C-H | C#CCC(=O)C(O)c1[c]cc(F)cc1 + [H] | 474.2 |
| O-H | C#CCC(=O)C([O])c1ccc(F)cc1 + [H] | 451.2 |
| C-H | C#C[CH]C(=O)C(O)c1ccc(F)cc1 + [H] | 355.0 |
| C-C | C#CCC(=O)[CH]O + Fc1cc[c]cc1 | 353.5 |
| C-O | C#CCC(=O)[CH]c1ccc(F)cc1 + [OH] | 334.0 |
| C-H | C#CCC(=O)[C](O)c1ccc(F)cc1 + [H] | 316.3 |
| C-C | C#C[CH2] + O=[C]C(O)c1ccc(F)cc1 | 315.9 |
| C-C | C#CC[C]=O + O[CH]c1ccc(F)cc1 | 300.4 |

**C#CCC(O)C(=O)CP(C)C**

| bond | radicals formed | bond dissociation enthalpy (kJ/mol) |
| --- | --- | --- |
| C-H | [C]#CCC(O)C(=O)CP(C)C + [H] | 559.6 |
| C-C | [C]#C + [CH2]C(O)C(=O)CP(C)C | 523.8 |
| O-H | C#CCC([O])C(=O)CP(C)C + [H] | 447.6 |
| C-H | C#CCC(O)C(=O)CP([CH2])C + [H] | 404.7 |
| C-O | C#CC[CH]C(=O)CP(C)C + [OH] | 374.9 |
| C-H | C#C[CH]C(O)C(=O)CP(C)C + [H] | 371.7 |
| C-H | C#CCC(O)C(=O)[CH]P(C)C + [H] | 367.3 |
| C-C | C#CCC(O)[C]=O + [CH2]P(C)C | 346.6 |
| C-C | C#CC[CH]O + CP(C)C[C]=O | 339.8 |
| C-H | C#CC[C](O)C(=O)CP(C)C + [H] | 335.4 |
| C-P | C#CCC(O)C(=O)C[P]C + [CH3] | 310.8 |
| C-P | C#CCC(O)C([CH2])=O + C[P]C | 286.4 |
| C-C | C#C[CH2] + CP(C)CC(=O)[CH]O | 253.4 |

**C#CCC(O)C(C)=O**

| bond | radicals formed | bond dissociation enthalpy (kJ/mol) |
| --- | --- | --- |
| C-H | [C]#CCC(O)C(C)=O + [H] | 558.2 |
| C-C | [C]#C + [CH2]C(O)C(C)=O | 523.6 |
| O-H | C#CCC([O])C(C)=O + [H] | 449.6 |
| C-H | C#CCC(O)C([CH2])=O + [H] | 402.2 |
| C-O | C#CC[CH]C(C)=O + [OH] | 376.2 |
| C-H | C#C[CH]C(O)C(C)=O + [H] | 372.9 |
| C-C | C#CCC(O)[C]=O + [CH3] | 365.3 |
| C-H | C#CC[C](O)C(C)=O + [H] | 339.9 |
| C-C | C#CC[CH]O + C[C]=O | 339.6 |
| C-C | C#C[CH2] + CC(=O)[CH]O | 253.5 |